## Proton affinities, calculated (isolated molecules, 298.15 K, ±0.5 kcal/mol)

### C=CCS(=O)(=O)NCCO

{"ion_formed": "C=CCS(=O)(=[OH+])NCCO", "atom": "O", "proton_affinity_kcal_per_mol": 204.8}

### C=CCS(=O)(=O)NCCc1ccccc1

{"ion_formed": "C=CCS(=O)(=[OH+])NCCc1ccccc1", "atom": "O", "proton_affinity_kcal_per_mol": 200.2}

### C=CCS(=O)(=O)NCF

{"ion_formed": "C=CCS(=O)(=[OH+])NCF", "atom": "O", "proton_affinity_kcal_per_mol": 189.7}